Vibrations (calculated, gas phase, harmonic)

O=C(O)[C@H]1C[C@@H]2CC[C@H](NO)CC[C@H]21, C10H17NO3

Frequencies (harmonic, cm-1): 49, 53, 90, 114, 121, 153, 213, 246, 271, 292, 307, 321, 337, 400, 443, 475, 488, 497, 568, 603, 615, 695, 759, 788, 794, 847, 858, 870, 925, 933, 937, 961, 1015, 1033, 1042, 1052, 1062, 1072, 1092, 1123, 1138, 1163, 1167, 1177, 1200, 1218, 1232, 1266, 1267, 1281, 1295, 1304, 1309, 1324, 1334, 1342, 1368, 1372, 1395, 1400, 1418, 1427, 1429, 1482, 1483, 1493, 1499, 1500, 1510, 1806, 2986, 3017, 3023, 3028, 3036, 3042, 3054, 3063, 3067, 3076, 3079, 3101, 3113, 3139, 3475, 3768, 3840
Zero-point energy: 170.2 kcal/mol
Entropy at 298.15 K (vibrations below 60 cm^-1 counted as 60): 478.7 J/(mol K)
Rotational constants (GHz): 1.384, 0.380, 0.340

O=C(O)[C@H]1C[C@H]2CCC[C@H]2CN1, C9H15NO2

Frequencies (harmonic, cm-1): 45, 82, 102, 166, 188, 229, 295, 334, 369, 422, 444, 484, 575, 599, 627, 655, 674, 729, 789, 808, 822, 873, 893, 910, 940, 958, 976, 1011, 1038, 1051, 1059, 1083, 1111, 1159, 1173, 1181, 1195, 1228, 1230, 1245, 1268, 1286, 1304, 1313, 1326, 1332, 1339, 1350, 1364, 1383, 1399, 1408, 1418, 1483, 1493, 1494, 1502, 1506, 1524, 1816, 2889, 2935, 3026, 3034, 3046, 3048, 3057, 3066, 3076, 3087, 3099, 3108, 3117, 3554, 3771
Zero-point energy: 150.1 kcal/mol
Entropy at 298.15 K (vibrations below 60 cm^-1 counted as 60): 423.6 J/(mol K)
Rotational constants (GHz): 1.803, 0.624, 0.536

O=C(O)[C@H]1C[C@H]2CCCCC[C@]2(C(=O)C[C@H]2CC[C@H]3CCN[C@H]32)N1, C19H30N2O3

Frequencies (harmonic, cm-1): 17, 29, 45, 56, 87, 93, 97, 108, 110, 151, 171, 181, 201, 220, 248, 265, 287, 289, 306, 324, 349, 361, 381, 391, 434, 455, 464, 501, 517, 555, 556, 567, 581, 596, 602, 627, 649, 674, 709, 736, 763, 786, 800, 807, 825, 832, 852, 869, 888, 898, 904, 924, 927, 933, 950, 958, 963, 973, 983, 1019, 1028, 1037, 1044, 1047, 1063, 1073, 1076, 1090, 1094, 1102, 1109, 1124, 1144, 1144, 1158, 1167, 1176, 1180, 1201, 1213, 1214, 1227, 1232, 1234, 1242, 1252, 1260, 1275, 1290, 1292, 1301, 1313, 1316, 1319, 1320, 1326, 1336, 1343, 1352, 1361, 1362, 1374, 1375, 1383, 1388, 1391, 1394, 1395, 1399, 1400, 1409, 1436, 1460, 1474, 1487, 1489, 1494, 1495, 1496, 1504, 1505, 1506, 1511, 1524, 1725, 1804, 2952, 3017, 3022, 3024, 3026, 3027, 3030, 3033, 3035, 3036, 3039, 3040, 3047, 3047, 3065, 3068, 3073, 3075, 3078, 3082, 3085, 3086, 3092, 3096, 3110, 3115, 3140, 3509, 3541, 3771
Zero-point energy: 302.3 kcal/mol
Entropy at 298.15 K (vibrations below 60 cm^-1 counted as 60): 634.1 J/(mol K)
Rotational constants (GHz): 0.357, 0.183, 0.153

O=C(O)[C@H]1C[C@H]2CCCS[C@H]2C1, C9H14O2S

Frequencies (harmonic, cm-1): 34, 58, 103, 154, 230, 265, 287, 334, 335, 356, 426, 458, 527, 582, 597, 619, 656, 701, 725, 785, 794, 831, 845, 880, 921, 959, 975, 977, 1010, 1036, 1052, 1091, 1097, 1120, 1162, 1182, 1194, 1197, 1220, 1226, 1273, 1283, 1302, 1305, 1319, 1324, 1343, 1365, 1380, 1382, 1402, 1406, 1471, 1486, 1495, 1500, 1509, 1810, 3000, 3020, 3033, 3036, 3048, 3057, 3066, 3067, 3078, 3086, 3107, 3128, 3129, 3772
Zero-point energy: 140.1 kcal/mol
Entropy at 298.15 K (vibrations below 60 cm^-1 counted as 60): 430.4 J/(mol K)
Rotational constants (GHz): 1.362, 0.647, 0.607

O=C(O)[C@H]1C[C@H]2CCCS[C@@H]2C1, C9H14O2S

Frequencies (harmonic, cm-1): 29, 37, 107, 152, 202, 258, 297, 302, 322, 346, 392, 439, 484, 540, 605, 624, 639, 689, 755, 790, 808, 844, 882, 886, 931, 947, 965, 996, 1039, 1050, 1079, 1090, 1100, 1139, 1148, 1165, 1170, 1213, 1222, 1264, 1276, 1287, 1298, 1312, 1321, 1329, 1345, 1348, 1375, 1383, 1408, 1420, 1470, 1484, 1491, 1495, 1501, 1813, 3004, 3011, 3020, 3031, 3036, 3041, 3059, 3069, 3080, 3094, 3107, 3117, 3134, 3769
Zero-point energy: 139.9 kcal/mol
Entropy at 298.15 K (vibrations below 60 cm^-1 counted as 60): 435.2 J/(mol K)
Rotational constants (GHz): 1.771, 0.479, 0.417

O=C(O)[C@H]1C[C@@H]2CCCS[C@@H]2C1, C9H14O2S

Frequencies (harmonic, cm-1): 31, 34, 122, 143, 174, 228, 284, 316, 334, 368, 412, 439, 568, 596, 600, 635, 650, 701, 723, 765, 824, 840, 847, 891, 919, 931, 963, 1002, 1022, 1040, 1046, 1085, 1100, 1123, 1158, 1169, 1192, 1202, 1222, 1244, 1283, 1292, 1296, 1309, 1318, 1326, 1340, 1366, 1382, 1384, 1406, 1417, 1471, 1484, 1492, 1496, 1498, 1812, 3005, 3022, 3034, 3036, 3044, 3063, 3068, 3075, 3085, 3091, 3106, 3116, 3128, 3772
Zero-point energy: 140.0 kcal/mol
Entropy at 298.15 K (vibrations below 60 cm^-1 counted as 60): 434.1 J/(mol K)
Rotational constants (GHz): 1.791, 0.512, 0.440